Computed positions (Å), a molecule relaxed and distorted. Atoms in the order of the SMILES, hydrogens last

## COCC(=O)CC(=O)S

Relaxed:
atom x y z
C1 -0.26 0.52 2.24
O2 -0.68 0.09 0.97
C3 -0.24 -1.21 0.67
C4 -0.35 -1.44 -0.82
O5 -0.38 -2.56 -1.28
C6 -0.42 -0.21 -1.69
C7 0.73 0.74 -1.39
O8 1.79 0.37 -0.95
S9 0.37 2.43 -1.81
H10 -0.64 -0.14 3.03
H11 -0.65 1.52 2.39
H12 0.83 0.54 2.30
H13 0.82 -1.33 0.93
H14 -0.82 -1.97 1.20
H15 -1.37 0.31 -1.54
H16 -0.35 -0.52 -2.74
H17 1.61 2.85 -1.52

3.63 eV higher:
atom x y z
C1 -0.26 0.47 2.11
O2 -0.59 0.07 0.87
C3 -0.29 -1.19 0.76
C4 -0.30 -1.46 -0.81
O5 -0.41 -2.66 -1.36
C6 -0.46 -0.23 -1.66
C7 0.79 0.89 -1.54
O8 1.84 0.27 -0.95
S9 0.42 2.48 -1.78
H10 -0.52 -0.18 3.12
H11 -0.70 1.53 2.48
H12 0.91 0.56 2.36
H13 0.89 -1.19 0.90
H14 -0.82 -2.07 1.12
H15 -1.36 0.39 -1.53
H16 -0.41 -0.47 -2.73
H17 1.63 2.93 -1.50